Geometry, calculated (isolated molecules, Å, at the energy minimum)

Cn1cc2cc3cccc(C(F)F)c3cc2c1Cc1nn[nH]n1, C16H13F2N5

36
Cn1cc2cc3cccc(C(F)F)c3cc2c1Cc1nn[nH]n1
C -0.082 0.650 4.105
N 0.096 0.084 2.780
C 0.980 -0.914 2.497
C 0.865 -1.203 1.137
C 1.502 -2.115 0.286
C 1.155 -2.150 -1.058
C 1.792 -3.078 -1.944
C 1.471 -3.138 -3.263
C 0.480 -2.260 -3.790
C -0.157 -1.355 -2.995
C -1.175 -0.475 -3.642
F -2.407 -0.619 -3.072
F -0.854 0.846 -3.515
C 0.147 -1.255 -1.588
C -0.488 -0.348 -0.749
C -0.143 -0.318 0.609
C -0.604 0.464 1.673
C -1.597 1.579 1.668
C -0.953 2.905 1.430
N -0.216 3.562 2.359
N 0.227 4.649 1.780
N -0.247 4.611 0.553
N -0.990 3.552 0.273
H -1.079 0.423 4.479
H 0.059 1.728 4.072
H 0.653 0.205 4.768
H 1.601 -1.335 3.267
H 2.261 -2.792 0.658
H 2.543 -3.740 -1.532
H 1.959 -3.845 -3.918
H 0.228 -2.314 -4.841
H -1.277 -0.689 -4.704
H -1.233 0.330 -1.139
H -2.317 1.404 0.870
H -2.150 1.617 2.606
H -0.054 5.334 -0.118

Rotational constants (GHz): 0.399, 0.181, 0.139

Cn1ccc(B(O)OP(C)C)n1, C6H12BN2O2P

24
Cn1ccc(B(O)OP(C)C)n1
C 1.637 -1.054 -3.939
N 1.163 -1.279 -2.594
C 0.992 -2.465 -1.962
C 0.471 -2.184 -0.720
C 0.353 -0.779 -0.681
B -0.161 0.191 0.422
O -0.171 1.531 0.173
O -0.591 -0.322 1.606
P -1.209 0.373 2.979
C 0.024 1.677 3.334
C -2.541 1.428 2.300
N 0.779 -0.246 -1.839
H 2.110 -1.963 -4.299
H 0.810 -0.791 -4.594
H 2.361 -0.246 -3.931
H 1.253 -3.392 -2.442
H 0.213 -2.883 0.055
H 0.172 1.689 -0.713
H 0.188 2.334 2.482
H 0.965 1.216 3.630
H -0.345 2.259 4.180
H -2.969 1.993 3.129
H -2.178 2.116 1.539
H -3.325 0.797 1.884

Rotational constants (GHz): 2.311, 0.357, 0.336

Cn1ccc(C#Cn2cnnc2)c1, C9H8N4

21
Cn1ccc(C#Cn2cnnc2)c1
C 4.067 0.870 -0.294
N 2.674 0.950 0.088
C 2.163 1.794 1.040
C 0.827 1.524 1.189
C 0.516 0.463 0.290
C -0.750 -0.142 0.082
C -1.833 -0.647 -0.087
N -3.045 -1.219 -0.282
C -3.591 -2.295 0.375
N -4.773 -2.567 -0.090
N -5.043 -1.648 -1.097
C -4.012 -0.865 -1.192
C 1.687 0.135 -0.368
H 4.520 1.854 -0.206
H 4.608 0.169 0.340
H 4.139 0.545 -1.328
H 2.793 2.519 1.524
H 0.141 2.024 1.848
H -3.074 -2.813 1.162
H -3.890 -0.041 -1.872
H 1.875 -0.609 -1.122

Rotational constants (GHz): 3.752, 0.265, 0.261

Cn1ccc(CCC[C@@H]2CC[C@@H]3NCCCCC[C@@H]3C2)c1, C19H32N2

53
Cn1ccc(CCC[C@@H]2CC[C@@H]3NCCCCC[C@@H]3C2)c1
C -1.466 0.229 -6.579
N -2.161 0.421 -5.328
C -3.257 -0.283 -4.915
C -3.711 0.274 -3.742
C -2.862 1.373 -3.431
C -2.944 2.250 -2.222
C -2.638 1.506 -0.918
C -1.194 1.033 -0.842
C -0.884 0.110 0.332
C -1.158 0.759 1.685
C -0.789 -0.186 2.824
C 0.673 -0.630 2.781
N 1.569 0.494 3.065
C 2.639 0.236 4.032
C 3.957 -0.229 3.412
C 4.139 -1.732 3.182
C 3.024 -2.471 2.433
C 2.432 -1.701 1.245
C 0.972 -1.278 1.421
C 0.570 -0.349 0.279
C -1.922 1.433 -4.436
H -1.881 0.860 -7.365
H -1.550 -0.812 -6.880
H -0.413 0.469 -6.451
H -3.620 -1.119 -5.487
H -4.553 -0.073 -3.166
H -2.246 3.084 -2.333
H -3.943 2.687 -2.157
H -2.864 2.165 -0.077
H -3.309 0.646 -0.835
H -0.945 0.512 -1.771
H -0.532 1.905 -0.789
H -1.529 -0.775 0.248
H -0.575 1.684 1.754
H -2.209 1.039 1.773
H -1.419 -1.078 2.756
H -0.997 0.273 3.794
H 0.799 -1.386 3.565
H 1.016 1.265 3.411
H 2.833 1.182 4.539
H 2.318 -0.479 4.805
H 4.769 0.090 4.070
H 4.087 0.322 2.479
H 5.076 -1.860 2.634
H 4.288 -2.221 4.149
H 3.428 -3.427 2.096
H 2.229 -2.728 3.134
H 2.495 -2.301 0.336
H 3.021 -0.802 1.053
H 0.348 -2.181 1.372
H 0.767 -0.843 -0.677
H 1.216 0.535 0.320
H -1.097 2.111 -4.580

Rotational constants (GHz): 0.641, 0.109, 0.100

Cn1ccc(N(CC(=O)O)[C@@H](CO)[N+](=O)[O-])n1, C8H12N4O5

29
Cn1ccc(N(CC(=O)O)[C@@H](CO)[N+](=O)[O-])n1
C -3.760 -1.084 1.210
N -2.751 -0.565 0.322
C -2.910 -0.023 -0.897
C -1.657 0.298 -1.379
C -0.791 -0.102 -0.341
N 0.593 0.001 -0.265
C 1.241 -0.777 0.758
C 1.303 -0.051 2.084
O 1.281 1.146 2.230
O 1.446 -0.906 3.103
C 1.301 0.609 -1.311
C 2.527 1.409 -0.867
O 2.125 2.524 -0.125
N 1.780 -0.410 -2.369
O 2.084 0.051 -3.457
O 1.859 -1.582 -2.043
N -1.452 -0.626 0.687
H -3.683 -0.597 2.178
H -4.736 -0.881 0.777
H -3.633 -2.157 1.335
H -3.885 0.092 -1.337
H -1.427 0.735 -2.332
H 2.261 -1.018 0.463
H 0.718 -1.719 0.901
H 1.525 -0.375 3.905
H 0.649 1.275 -1.867
H 3.215 0.764 -0.310
H 3.042 1.765 -1.755
H 1.736 2.206 0.703

Rotational constants (GHz): 0.557, 0.393, 0.288